Bond dissociation enthalpies, calculated (gas phase, 298.15 K, ±2 kJ/mol)

NC(=O)c1cnc(C(F)(F)F)cn1

bond: radicals formed, bond dissociation enthalpy (kJ/mol)
N-H: [NH]C(=O)c1cnc(C(F)(F)F)cn1 + [H] (hydrogen atom), 491.3
C-F: NC(=O)c1cnc([C](F)F)cn1 + [F] (fluorine atom), 484.3
C-H: NC(=O)c1[c]nc(C(F)(F)F)cn1 + [H] (hydrogen atom), 460.5
C-H: NC(=O)c1cnc(C(F)(F)F)[c]n1 + [H] (hydrogen atom), 456.5
C-N: [NH2] (amino radical) + O=[C]c1cnc(C(F)(F)F)cn1, 441.8
C-C: NC(=O)c1cn[c]cn1 + F[C](F)F, 427.1
C-C: N[C]=O + FC(F)(F)c1cn[c]cn1, 410.4

CC(=O)NC1C=C(c2ccc(F)cc2)C1

C-F: CC(=O)NC1C=C(c2cc[c]cc2)C1 + [F] (fluorine atom), 529.6
C-C: CC(=O)NC1C=[C]C1 + Fc1cc[c]cc1, 508.6
C-H: CC(=O)NC1C=C(c2c[c]c(F)cc2)C1 + [H] (hydrogen atom), 481.7
C-H: CC(=O)NC1C=C(c2[c]cc(F)cc2)C1 + [H] (hydrogen atom), 473.8
C-H: CC(=O)NC1[C]=C(c2ccc(F)cc2)C1 + [H] (hydrogen atom), 467.4
N-H: CC(=O)[N]C1C=C(c2ccc(F)cc2)C1 + [H] (hydrogen atom), 448.3
C-H: [CH2]C(=O)NC1C=C(c2ccc(F)cc2)C1 + [H] (hydrogen atom), 411.4
C-N: C[C]=O (acetyl radical) + [NH]C1C=C(c2ccc(F)cc2)C1, 401.7
C-H: CC(=O)NC1[CH]C(c2ccc(F)cc2)=C1 + [H] (hydrogen atom), 385.4
C-C: [CH3] (methyl radical) + O=[C]NC1C=C(c2ccc(F)cc2)C1, 368.2
C-N: CC([NH])=O + Fc1ccc(C2=C[CH]C2)cc1, 348.2
C-H: CC(=O)N[C]1C=C(c2ccc(F)cc2)C1 + [H] (hydrogen atom), 342.7

COC(O)COC(F)(F)F

C-F: COC(O)CO[C](F)F + [F] (fluorine atom), 535.9
O-H: COC([O])COC(F)(F)F + [H] (hydrogen atom), 452.0
C-O: COC(O)C[O] + F[C](F)F, 433.3
C-H: COC(O)[CH]OC(F)(F)F + [H] (hydrogen atom), 420.6
C-O: [CH2]C(O)OC + [O]C(F)(F)F, 412.7
C-O: CO[CH]COC(F)(F)F + [OH] (hydroxyl radical), 408.5
C-H: [CH2]OC(O)COC(F)(F)F + [H] (hydrogen atom), 407.7
C-H: CO[C](O)COC(F)(F)F + [H] (hydrogen atom), 401.1
C-O: C[O] (methoxy radical) + O[CH]COC(F)(F)F, 374.7
C-C: CO[CH]O + [CH2]OC(F)(F)F, 372.1
C-O: [CH3] (methyl radical) + [O]C(O)COC(F)(F)F, 359.2

C=C(C)CN=C=N

C-H: [CH]=C(C)CN=C=N + [H] (hydrogen atom), 469.7
C-C: C=[C]CN=C=N + [CH3] (methyl radical), 421.2
C-C: C=[C]C + [CH2]N=C=N, 381.3
C-H: [CH2]C(=C)CN=C=N + [H] (hydrogen atom), 373.3
N-H: C=C(C)CN=C=[N] + [H] (hydrogen atom), 370.5
C-H: C=C(C)[CH]N=C=N + [H] (hydrogen atom), 333.6
C-N: [CH2]C(=C)C + [N]=C=N, 255.4

CC(C)COc1cccc(Cl)c1

C-H: CC(C)COc1cc[c]c(Cl)c1 + [H] (hydrogen atom), 483.0
C-H: CC(C)COc1[c]c(Cl)ccc1 + [H] (hydrogen atom), 478.8
C-H: CC(C)COc1[c]ccc(Cl)c1 + [H] (hydrogen atom), 474.8
C-H: CC(C)COc1c[c]cc(Cl)c1 + [H] (hydrogen atom), 471.8
C-O: CC(C)C[O] + Clc1c[c]ccc1, 427.9
C-H: [CH2]C(C)COc1cccc(Cl)c1 + [H] (hydrogen atom), 426.5
C-H: C[C](C)COc1cccc(Cl)c1 + [H] (hydrogen atom), 409.5
C-H: CC(C)[CH]Oc1cccc(Cl)c1 + [H] (hydrogen atom), 405.5
C-Cl: CC(C)COc1c[c]ccc1 + [Cl] (chlorine atom), 405.2
C-C: [CH3] (methyl radical) + C[CH]COc1cccc(Cl)c1, 376.2
C-C: C[CH]C (isopropyl radical) + [CH2]Oc1cccc(Cl)c1, 366.2
C-O: [CH2]C(C)C + [O]c1cccc(Cl)c1, 289.8

CC(CC(N)=O)CC(C)(C)C

N-H: CC(CC([NH])=O)CC(C)(C)C + [H] (hydrogen atom), 469.6
C-H: [CH2]C(C)(C)CC(C)CC(N)=O + [H] (hydrogen atom), 429.1
C-H: [CH2]C(CC(N)=O)CC(C)(C)C + [H] (hydrogen atom), 422.8
C-N: CC(C[C]=O)CC(C)(C)C + [NH2] (amino radical), 413.0
C-H: CC([CH]C(C)(C)C)CC(N)=O + [H] (hydrogen atom), 408.4
C-H: C[C](CC(N)=O)CC(C)(C)C + [H] (hydrogen atom), 399.6
C-H: CC([CH]C(N)=O)CC(C)(C)C + [H] (hydrogen atom), 389.8
C-C: [CH2]C(C)CC(C)(C)C + N[C]=O, 367.1
C-C: C[CH]CC(N)=O + [CH2]C(C)(C)C, 360.3
C-C: [CH3] (methyl radical) + CC(C)(C)C[CH]CC(N)=O, 359.9
C-C: C[C](C)CC(C)CC(N)=O + [CH3] (methyl radical), 354.7
C-C: [CH2]C(C)CC(N)=O + C[C](C)C (tert-butyl radical), 353.9
C-C: C[CH]CC(C)(C)C + [CH2]C(N)=O, 347.7

C(=CC1CC1)C1CC1

C-C: [CH]=CC1CC1 + [CH]1CC1, 461.9
C-H: [CH]1CC1C=CC1CC1 + [H] (hydrogen atom), 457.4
C-H: [C](=CC1CC1)C1CC1 + [H] (hydrogen atom), 452.0
C-H: C(=CC1CC1)[C]1CC1 + [H] (hydrogen atom), 393.4

NC(=O)c1cccc2cc(C=O)[nH]c12

C-H: NC(=O)c1cccc2[c]c(C=O)[nH]c12 + [H] (hydrogen atom), 503.5
C-H: NC(=O)c1c[c]cc2cc(C=O)[nH]c12 + [H] (hydrogen atom), 474.9
C-H: NC(=O)c1cc[c]c2cc(C=O)[nH]c12 + [H] (hydrogen atom), 474.4
C-H: NC(=O)c1[c]ccc2cc(C=O)[nH]c12 + [H] (hydrogen atom), 464.9
N-H: [NH]C(=O)c1cccc2cc(C=O)[nH]c12 + [H] (hydrogen atom), 463.7
C-C: NC(=O)c1cccc2c[c][nH]c12 + [CH]=O (formyl radical), 448.3
C-C: N[C]=O + O=Cc1cc2ccc[c]c2[nH]1, 441.1
C-N: [NH2] (amino radical) + O=[C]c1cccc2cc(C=O)[nH]c12, 415.4
N-H: NC(=O)c1cccc2c1[N]C(C=O)=C2 + [H] (hydrogen atom), 398.5
C-H: NC(=O)c1cccc2cc([C]=O)[nH]c12 + [H] (hydrogen atom), 385.1